Calculated conformers (gas phase, atoms numbered as in the SMILES, hydrogens last, ±0.4 kJ/mol)

FC/C=C\C=C/Cc1ccccc1

conformer	shape	ΔE (kJ/mol)
1	F1-C2-C3-C4 -123°; C3-C4-C5-C6 -176°; C5-C6-C7-C8 -115°; C6-C7-C8-C9 62°	0.0
2	F1-C2-C3-C4 -132°; C3-C4-C5-C6 -178°; C5-C6-C7-C8 113°; C6-C7-C8-C9 125°	0.1
3	F1-C2-C3-C4 -132°; C3-C4-C5-C6 -180°; C5-C6-C7-C8 117°; C6-C7-C8-C9 104°	0.6
4	F1-C2-C3-C4 -4°; C3-C4-C5-C6 179°; C5-C6-C7-C8 -108°; C6-C7-C8-C9 -126°	5.0
5	F1-C2-C3-C4 137°; C3-C4-C5-C6 177°; C5-C6-C7-C8 89°; C6-C7-C8-C9 -137°	5.8

FC/C=C\C=C\Cc1ccccc1

conformer	shape	ΔE (kJ/mol)
1	F1-C2-C3-C4 -133°; C3-C4-C5-C6 -178°; C5-C6-C7-C8 -3°; C6-C7-C8-C9 -88°	0.0
2	F1-C2-C3-C4 -123°; C3-C4-C5-C6 -178°; C5-C6-C7-C8 120°; C6-C7-C8-C9 117°	1.7
3	F1-C2-C3-C4 -122°; C3-C4-C5-C6 -179°; C5-C6-C7-C8 -118°; C6-C7-C8-C9 -107°	2.1
4	F1-C2-C3-C4 -122°; C3-C4-C5-C6 -179°; C5-C6-C7-C8 -121°; C6-C7-C8-C9 -96°	2.5
5	F1-C2-C3-C4 10°; C3-C4-C5-C6 -179°; C5-C6-C7-C8 3°; C6-C7-C8-C9 89°	7.0

CC(=O)OC/N=C/CCO

conformer	shape	ΔE (kJ/mol)
1	C1-C2-O4-C5 -176°; C2-O4-C5-N6 80°; O4-C5-N6-C7 -118°; N6-C7-C8-C9 8°; C7-C8-C9-O10 -62°; hydrogen bond O10-H···N6 2.11 Å	0.0
2	C1-C2-O4-C5 -176°; C2-O4-C5-N6 79°; O4-C5-N6-C7 -121°; N6-C7-C8-C9 -9°; C7-C8-C9-O10 63°; hydrogen bond O10-H···N6 2.13 Å	0.3
3	C1-C2-O4-C5 -178°; C2-O4-C5-N6 -180°; O4-C5-N6-C7 1°; N6-C7-C8-C9 -6°; C7-C8-C9-O10 63°; hydrogen bond O10-H···N6 2.15 Å	1.9
4	C1-C2-O4-C5 179°; C2-O4-C5-N6 -173°; O4-C5-N6-C7 -131°; N6-C7-C8-C9 -10°; C7-C8-C9-O10 64°; hydrogen bond O10-H···N6 2.13 Å	6.9
5	C1-C2-O4-C5 175°; C2-O4-C5-N6 -79°; O4-C5-N6-C7 122°; N6-C7-C8-C9 0°; C7-C8-C9-O10 179°	13.1

C=C(/C=C/c1ccncc1)CN

conformer	shape	ΔE (kJ/mol)
1	C1-C2-C3-C4 180°; C3-C4-C5-C6 5°; C1-C2-C11-N12 0°; C2-C11-N12-H23 -59°	0.0
2	C1-C2-C3-C4 -175°; C3-C4-C5-C6 1°; C1-C2-C11-N12 -108°; C2-C11-N12-H23 -56°	0.9
3	C1-C2-C3-C4 -32°; C3-C4-C5-C6 172°; C1-C2-C11-N12 -117°; C2-C11-N12-H23 -173°	8.5
4	C1-C2-C3-C4 -37°; C3-C4-C5-C6 -12°; C1-C2-C11-N12 117°; C2-C11-N12-H23 62°	10.2
5	C1-C2-C3-C4 -20°; C3-C4-C5-C6 -164°; C1-C2-C11-N12 128°; C2-C11-N12-H23 175°	10.3

CNC(=O)[C@H](N)C#N

conformer	shape	ΔE (kJ/mol)
1	C1-N2-C3-O4 2°; N2-C3-C5-N6 -15°; C3-C5-N6-H14 -81°	0.0
2	C1-N2-C3-O4 -1°; N2-C3-C5-N6 -19°; C3-C5-N6-H14 161°	0.3
3	C1-N2-C3-O4 -1°; N2-C3-C5-N6 23°; C3-C5-N6-H14 -161°	3.6
4	C1-N2-C3-O4 174°; N2-C3-C5-N6 -172°; C3-C5-N6-H14 64°	16.0
5	C1-N2-C3-O4 0°; N2-C3-C5-N6 17°; C3-C5-N6-H14 54°	19.2

C=CCC[C@](N)(C#N)c1ccc(N)cc1

conformer	shape	ΔE (kJ/mol)
1	C1-C2-C3-C4 -116°; C2-C3-C4-C5 -177°; C3-C4-C5-N6 -179°; C4-C5-N6-H23 -179°; C4-C5-C9-C10 -70°	0.0
2	C1-C2-C3-C4 117°; C2-C3-C4-C5 176°; C3-C4-C5-N6 61°; C4-C5-N6-H23 177°; C4-C5-C9-C10 -76°	2.5
3	C1-C2-C3-C4 -117°; C2-C3-C4-C5 180°; C3-C4-C5-N6 61°; C4-C5-N6-H23 176°; C4-C5-C9-C10 -75°	2.8
4	C1-C2-C3-C4 129°; C2-C3-C4-C5 -65°; C3-C4-C5-N6 -169°; C4-C5-N6-H23 -178°; C4-C5-C9-C10 -70°	4.3
5	C1-C2-C3-C4 -127°; C2-C3-C4-C5 56°; C3-C4-C5-N6 45°; C4-C5-N6-H23 175°; C4-C5-C9-C10 -81°	6.2